Reaction energies, calculated (isolated molecules, 298.15 K, ±0.03 eV)

| reaction | type | ΔH (eV) |
| --- | --- | --- |
| O=CC1CCN(C=O)C1 + methane (C) -> formaldehyde (C=O) + CC1CCN(C=O)C1 | exchange of groups with methane | 0.407 |
| O=CC1CCN(C=O)C1 + chlorine (ClCl) -> O=CN1CCC(Cl)(C=O)C1 + hydrogen chloride (Cl) | chlorination of a saturated carbon | -1.261 |